Calculated reaction enthalpies from bond strengths (isolated molecules, 298.15 K, bond dissociation enthalpies in kcal/mol, machine-learned potential, ±0.6 kcal/mol)

CC(O)C(O)c1ccc(C(F)(F)F)cc1 + Br -> CC(Br)C(O)c1ccc(C(F)(F)F)cc1 + O; broken C-O in CC(O)C(O)c1ccc(C(F)(F)F)cc1 97.8, Br-H in Br 87.2; formed C-Br in CC(Br)C(O)c1ccc(C(F)(F)F)cc1 71.2, O-H in O 118.6; ΔH 185.0 - 189.8 = -4.8 kcal/mol

CC(O)C(O)c1ccc(F)cc1 + ClCl -> CC(O)C(O)c1ccc(F)c(Cl)c1 + Cl; broken C-H in CC(O)C(O)c1ccc(F)cc1 115.1, Cl-Cl in ClCl 57.8; formed C-Cl in CC(O)C(O)c1ccc(F)c(Cl)c1 95.8, H-Cl in Cl 103.0; ΔH 172.9 - 198.8 = -25.9 kcal/mol